# Enthalpies of isomers of C15H19NO (computed, isolated molecules, 298.15 K, machine-learned potential, ±3 kJ/mol)

isomer	relative enthalpy (kJ/mol)
CC(=O)N[C@H]1C=CCC[C@@H]1c1ccc(C)cc1	0.0
COc1ccc([C@@H]2CC[C@@H](CC#N)CC2)cc1	60.6
C=C[C@H](N/C=C\CC(C)=O)c1ccc(C)cc1	142.6
COc1ccc([C@@H]2C=C[C@H](N(C)C)C=C2)cc1	213.2
C=C[C@H](O/C=C\c1ccc(N)cc1)C1CCC1	235.6
COCC[C@]1(C#Cc2ccccc2)CCCN1	254.7
C=C[C@H](OC/C=C/c1ccc(N)cc1)C1CC1	257.2
C#CCN(c1ccccc1)[C@H]1CCCCOC1	306.3